## Vibrations (calculated, gas phase, harmonic)

### OCC/C(CCl)=N\O, C4H8ClNO2

Harmonic vibrations (cm^-1): 55, 80, 123, 148, 208, 255, 335, 340, 347, 421, 451, 576, 693, 743, 803, 874, 927, 978, 1003, 1082, 1101, 1168, 1197, 1253, 1276, 1305, 1312, 1382, 1416, 1447, 1484, 1484, 1533, 1709, 3028, 3070, 3084, 3108, 3131, 3183, 3844, 3862
Zero-point energy: 79.8 kcal/mol
Entropy at 298.15 K (vibrations below 60 cm^-1 counted as 60): 399.6 J/(mol K)
Rotational constants (GHz): 1.996, 1.164, 0.848

### OCCC/C(=N/O)C(F)(F)F, C5H8F3NO2

Harmonic vibrations (cm^-1): 43, 52, 83, 139, 169, 208, 245, 295, 324, 356, 378, 425, 473, 512, 515, 532, 560, 641, 720, 776, 805, 872, 953, 1001, 1044, 1087, 1103, 1142, 1198, 1204, 1214, 1222, 1300, 1354, 1363, 1386, 1412, 1419, 1429, 1487, 1498, 1518, 1704, 3022, 3048, 3078, 3098, 3109, 3132, 3795, 3840
Zero-point energy: 89.0 kcal/mol
Entropy at 298.15 K (vibrations below 60 cm^-1 counted as 60): 436.7 J/(mol K)
Rotational constants (GHz): 1.622, 0.821, 0.669